# Computed reaction thermochemistry (gas phase, 298.15 K, machine-learned potential, ±0.8 kcal/mol)

reaction,type,reaction enthalpy (kcal/mol)
O=C(CCl)c1cccc(C2CC2)c1 + Br -> O=C(CBr)c1cccc(C2CC2)c1 + Cl,reverse of the exchange of bromine for chlorine,-2.0
N#CC(O)(CBr)c1cccc(C2CC2)c1 -> O=C(CBr)c1cccc(C2CC2)c1 + C#N,reverse of the addition of hydrogen cyanide to the carbonyl group,10.7
ON=C(CBr)c1cccc(C2CC2)c1 + O -> O=C(CBr)c1cccc(C2CC2)c1 + NO,reverse of the oxime formation,11.8
OC(CBr)c1cccc(C2CC2)c1 -> O=C(CBr)c1cccc(C2CC2)c1 + [H][H],reverse of the hydrogenation of the C=O bond,17.1
O=C(CBr)c1cc(C2CC2)ccc1Cl + Cl -> O=C(CBr)c1cccc(C2CC2)c1 + ClCl,reverse of the chlorination of the aromatic ring,26.6
O=C(CBr)c1ccc(Cl)c(C2CC2)c1 + Cl -> O=C(CBr)c1cccc(C2CC2)c1 + ClCl,reverse of the chlorination of the aromatic ring,29.9
O=C(CBr)c1cc(C2CC2)ccc1[N+](=O)[O-] + O -> O=C(CBr)c1cccc(C2CC2)c1 + O[N+](=O)[O-],reverse of the nitration of the aromatic ring with nitric acid,26.4
NCC(=O)c1cccc(C2CC2)c1 + Br -> O=C(CBr)c1cccc(C2CC2)c1 + N,reverse of the exchange of bromine for amino,-1.0